Conformers, computed (isolated molecules, atoms numbered as in the SMILES, hydrogens last, ±0.4 kJ/mol)

CS(=O)(=O)[C@@H]1[C@@H]2[C@H](c3ccccc3)[C@@H]21:

conformer: shape | ΔE (kJ/mol)
1: C1-S2-C5-C6 93°; C6-C7-C8-C9 -152° | 0.00
2: C1-S2-C5-C6 -12°; C6-C7-C8-C9 -108° | 0.04
3: C1-S2-C5-C6 -157°; C6-C7-C8-C9 36° | 7.65

C[S@@](=O)[C@@H]1[C@@H]2[C@@H](C#N)[C@@H]21:

1: C1-S2-C4-C5 160° | 0.00
2: C1-S2-C4-C5 -75° | 0.48

CS[C@H]1[C@@H]2[C@@H](C3CC3)[C@H]12:

1: C1-S2-C3-C4 -153°; C4-C5-C6-C7 -112° | 0.00
2: C1-S2-C3-C4 82°; C4-C5-C6-C7 14° | 0.88
3: C1-S2-C3-C4 82°; C4-C5-C6-C7 126° | 1.02
4: C1-S2-C3-C4 -52°; C4-C5-C6-C7 -112° | 8.33

CS[C@H]1[C@@H]2[C@@H](c3ccco3)[C@H]12:

1: C1-S2-C3-C4 -152°; C4-C5-C6-C7 -147° | 0.00
2: C1-S2-C3-C4 84°; C4-C5-C6-C7 34° | 2.31
3: C1-S2-C3-C4 -151°; C4-C5-C6-C7 -72° | 8.96

C[Si](C)(C)[C@H]1[C@@H]2[C@@H](c3ccc([N+](=O)[O-])cc3)[C@@H]21:

1: C1-Si2-C5-C6 -155°; C6-C7-C8-C9 33°; C10-C11-N12-O13 -1° | 0.00
2: C1-Si2-C5-C6 80°; C6-C7-C8-C9 -144°; C10-C11-N12-O13 -179° | 0.10
3: C1-Si2-C5-C6 -155°; C6-C7-C8-C9 -55°; C10-C11-N12-O13 0° | 8.97